**Electron affinities of radicals, computed (gas phase, 298.15 K, ±0.4 kcal/mol)**

radical: anion, electron affinity (kcal/mol)
O=C(S)[CH]c1cccs1: O=C(S)[CH-]c1cccs1, 52.3
O=C(O)[CH][SiH3]: O=C(O)[CH-][SiH3], 55.7
O=C(S)[CH]C1CO1: O=C(S)[CH-]C1CO1, 55.9
O=CC(=O)[CH]F: O=CC(=O)[CH-]F, 56.5
O=C(S)[CH]Br: O=C(S)[CH-]Br, 57.7
O=C(O)[CH]B(O)O: O=C(O)[CH-]B(O)O, 58.8
O=CC(=O)[CH]Cl: O=CC(=O)[CH-]Cl, 60.9
O=C[CH]B(O)O: O=C[CH-]B(O)O, 61.3
O=C([SiH3])[CH][SiH3]: O=C([SiH3])[CH-][SiH3], 63.3
O=C(S)[CH]C(F)F: O=C(S)[CH-]C(F)F, 68.2
O=C([S])Cc1cccs1: O=C([S-])Cc1cccs1, 70.0
O=C([S])CC1CO1: O=C([S-])CC1CO1, 71.2
O=C([S])CBr: O=C([S-])CBr, 75.2
O=C([S])CC(F)F: O=C([S-])CC(F)F, 76.1
[O]B(O)CC(=O)O: O=C(O)CB([O-])O, 77.1
[O]B(O)CC=O: O=CCB([O-])O, 79.2
O=C(O)[CH]C(=O)CF: O=C(O)[CH-]C(=O)CF, 80.9
[O]C(=O)C[SiH3]: O=C([O-])C[SiH3], 83.3
O=C(O)[CH]C(=O)F: O=C(O)[CH-]C(=O)F, 83.7
[O]C(=O)CB(O)O: O=C([O-])CB(O)O, 90.2
[O]C(=O)CC(=O)CF: O=C([O-])CC(=O)CF, 92.8
[O]C(=O)CC(=O)F: O=C([O-])CC(=O)F, 95.2